Reaction enthalpies from bond strengths (computed, gas phase, 298.15 K, bond dissociation enthalpies in kJ/mol, from a machine-learned potential, ±2 kJ/mol)

Fc1nc(C(F)(F)F)cs1 + hydrogen ([H][H]) → Fc1nccs1 + fluoroform (FC(F)F); broken C-C in Fc1nc(C(F)(F)F)cs1 463.6, H-H in hydrogen ([H][H]) 435.4; formed C-H in Fc1nccs1 481.5, C-H in fluoroform (FC(F)F) 446.1; ΔH 899.0 - 927.6 = -28.6 kJ/mol

C=Cc1ncc(C(C)(C)C)cn1 + bromine (BrBr) → CC(C)(C)Br + C=Cc1ncc(Br)cn1; broken C-C in C=Cc1ncc(C(C)(C)C)cn1 422.2, Br-Br in bromine (BrBr) 192.5; formed C-Br in CC(C)(C)Br 297.3, C-Br in C=Cc1ncc(Br)cn1 345.2; ΔH 614.7 - 642.5 = -27.8 kJ/mol

CS(=O)(=O)C1CCC(C#N)CC1 + chlorine (ClCl) → CS(=O)(=O)C1(Cl)CCC(C#N)CC1 + hydrogen chloride (Cl); broken C-H in CS(=O)(=O)C1CCC(C#N)CC1 407.1, Cl-Cl in chlorine (ClCl) 242.0; formed C-Cl in CS(=O)(=O)C1(Cl)CCC(C#N)CC1 335.6, H-Cl in hydrogen chloride (Cl) 431.1; ΔH 649.1 - 766.7 = -117.6 kJ/mol